Bonds broken and formed, computed (isolated molecules, 298.15 K, bond dissociation enthalpies in kcal/mol, machine-learned potential, ±0.4 kcal/mol):

CS(=O)CF + N (ammonia) → CS(=O)CN + F (hydrogen fluoride); broken C-F in CS(=O)CF 107.7, N-H in N (ammonia) 107.2; formed C-N in CS(=O)CN 87.6, F-H in F (hydrogen fluoride) 136.3; ΔH 214.9 - 223.9 = -9.0 kcal/mol